**Calculated reaction thermochemistry (gas phase, 298.15 K, ±1.8 to 5 kJ/mol)**

reaction: reaction enthalpy (kJ/mol) | Gibbs energy of reaction (kJ/mol)
- [N-]=[N+]=Nc1ccc(C2CC2)cc1 + chlorine, ClCl ⇌ [N-]=[N+]=Nc1ccc(C2(Cl)CC2)cc1 + hydrogen chloride, Cl: -118.5 | -116.2
- [N-]=[N+]=Nc1ccc(C2CC2)cc1 + nitric acid, O[N+](=O)[O-] ⇌ [N-]=[N+]=Nc1ccc(C2CC2)cc1[N+](=O)[O-] + water, O: -96.0 | -89.7
- [N-]=[N+]=Nc1ccc(C2CC2)cc1 + nitric acid, O[N+](=O)[O-] ⇌ [N-]=[N+]=Nc1ccc(C2CC2)c([N+](=O)[O-])c1 + water, O: -111.5 | -105.9
- [N-]=[N+]=Nc1ccc(C2CC2)cc1 + chlorine, ClCl ⇌ [N-]=[N+]=Nc1ccc(C2CC2)c(Cl)c1 + hydrogen chloride, Cl: -119.8 | -118.3
- [N-]=[N+]=Nc1ccc(C2CC2)cc1 + chlorine, ClCl ⇌ [N-]=[N+]=Nc1ccc(C2CC2Cl)cc1 + hydrogen chloride, Cl: -117.1 | -115.2
- [N-]=[N+]=Nc1ccc(C2CC2)cc1 + hydrogen, [H][H] ⇌ (4-aminophenyl)cyclopropane, Nc1ccc(C2CC2)cc1 + nitrogen, N#N: -324.6 | -333.5
- [N-]=[N+]=Nc1ccc(C2CC2)cc1 + chlorine, ClCl ⇌ [N-]=[N+]=Nc1ccc(C2CC2)cc1Cl + hydrogen chloride, Cl: -109.4 | -107.0
- [N-]=[N+]=Nc1ccc(C2CC2)cc1 + hydrogen, [H][H] ⇌ CC(C)c1ccc(N=[N+]=[N-])cc1: -153.1 | -120.7
- CS(=O)(=O)c1ccnc(F)n1 + nitric acid, O[N+](=O)[O-] ⇌ CS(=O)(=O)c1cc([N+](=O)[O-])nc(F)n1 + water, O: -94.2 | -88.4
- CS(=O)(=O)c1ccnc(F)n1 + nitric acid, O[N+](=O)[O-] ⇌ CS(=O)(=O)c1nc(F)ncc1[N+](=O)[O-] + water, O: -68.7 | -61.6
- CS(=O)(=O)c1ccnc(F)n1 + chlorine, ClCl ⇌ CS(=O)(=O)c1cc(Cl)nc(F)n1 + hydrogen chloride, Cl: -121.5 | -119.0
- CS(=O)(=O)c1ccnc(F)n1 + chlorine, ClCl ⇌ CS(=O)(=O)c1nc(F)ncc1Cl + hydrogen chloride, Cl: -96.0 | -93.1
- CS(=O)(=O)c1ccnc(F)n1 + chlorine, ClCl ⇌ O=S(=O)(CCl)c1ccnc(F)n1 + hydrogen chloride, Cl: -94.3 | -91.3
- COc1nccc(CC#N)n1 + chlorine, ClCl ⇌ COc1nc(Cl)cc(CC#N)n1 + hydrogen chloride, Cl: -127.2 | -125.1
- COc1nccc(CC#N)n1 + nitric acid, O[N+](=O)[O-] ⇌ COc1nc(CC#N)cc([N+](=O)[O-])n1 + water, O: -107.7 | -102.3
- COc1nccc(CC#N)n1 + nitric acid, O[N+](=O)[O-] ⇌ COc1ncc([N+](=O)[O-])c(CC#N)n1 + water, O: -99.0 | -92.4
- COc1nccc(CC#N)n1 + chlorine, ClCl ⇌ COc1nccc(C(Cl)C#N)n1 + hydrogen chloride, Cl: -87.8 | -85.5
- COc1nccc(CC#N)n1 + chlorine, ClCl ⇌ COc1ncc(Cl)c(CC#N)n1 + hydrogen chloride, Cl: -106.4 | -104.7
- COc1nccc(CC#N)n1 + chlorine, ClCl ⇌ N#CCc1ccnc(OCCl)n1 + hydrogen chloride, Cl: -119.9 | -117.1
- COc1nccc(CC#N)n1 + water, O ⇌ COc1nccc(CC(N)=O)n1: -85.4 | -37.2
- COc1nccc(CC#N)n1 + methane, C ⇌ hydrogen cyanide, C#N + CCc1ccnc(OC)n1: 33.5 | 30.9
- 1-bromonaphthalene, Brc1cccc2ccccc12 + hydrogen chloride, Cl ⇌ 1-chloronaphthalene, Clc1cccc2ccccc12 + hydrogen bromide, Br: 4.2 | 4.2
- 1-bromonaphthalene, Brc1cccc2ccccc12 + chlorine, ClCl ⇌ Clc1cccc2c(Br)cccc12 + hydrogen chloride, Cl: -120.4 | -118.2
- 1-bromonaphthalene, Brc1cccc2ccccc12 + chlorine, ClCl ⇌ Clc1ccc2c(Br)cccc2c1 + hydrogen chloride, Cl: -122.3 | -120.5
- 1-bromonaphthalene, Brc1cccc2ccccc12 + nitric acid, O[N+](=O)[O-] ⇌ O=[N+]([O-])c1ccc(Br)c2ccccc12 + water, O: -107.7 | -102.1
- 1-bromonaphthalene, Brc1cccc2ccccc12 + nitric acid, O[N+](=O)[O-] ⇌ O=[N+]([O-])c1ccc2cccc(Br)c2c1 + water, O: -125.2 | -119.5
- C=C(Cc1sc(CO)cc1C(O)=NO)[N+](=O)[O-] + methane, C ⇌ C=C[N+](=O)[O-] + CCc1sc(CO)cc1C(O)=NO: 28.5 | 16.0
- C=C(Cc1sc(CO)cc1C(O)=NO)[N+](=O)[O-] + chlorine, ClCl ⇌ C=C(C(Cl)c1sc(CO)cc1C(O)=NO)[N+](=O)[O-] + hydrogen chloride, Cl: -107.9 | -104.5
- C=C(Cc1sc(CO)cc1C(O)=NO)[N+](=O)[O-] + hydrogen chloride, Cl ⇌ O=[N+]([O-])C(CCl)Cc1sc(CO)cc1C(O)=NO: -59.5 | -15.3
- C=C(Cc1sc(CO)cc1C(O)=NO)[N+](=O)[O-] + 1,3-butadiene, C=CC=C ⇌ O=[N+]([O-])C1(Cc2sc(CO)cc2C(O)=NO)CC=CCC1: -176.0 | -109.7
- C=C(Cc1sc(CO)cc1C(O)=NO)[N+](=O)[O-] + hydrogen chloride, Cl ⇌ CC(Cl)(Cc1sc(CO)cc1C(O)=NO)[N+](=O)[O-]: -53.4 | -7.7
- C=C(Cc1sc(CO)cc1C(O)=NO)[N+](=O)[O-] ⇌ C=C(Cc1sc(C=O)cc1C(O)=NO)[N+](=O)[O-] + hydrogen, [H][H]: 58.2 | 23.0
- C=C(Cc1sc(CO)cc1C(O)=NO)[N+](=O)[O-] + methane, C ⇌ C=C(Cc1sc(C)cc1C(O)=NO)[N+](=O)[O-] + methanol, CO: 18.0 | 8.1
- C=C(Cc1sc(CO)cc1C(O)=NO)[N+](=O)[O-] + hydrogen bromide, Br ⇌ CC(Br)(Cc1sc(CO)cc1C(O)=NO)[N+](=O)[O-]: -62.2 | -15.6
- COC(=O)c1c(N(C)C[N+](=O)[O-])[nH]c2ncccc12 + water, O ⇌ CN(C[N+](=O)[O-])c1[nH]c2ncccc2c1C(=O)O + methanol, CO: 19.9 | 14.9
- COC(=O)c1c(N(C)C[N+](=O)[O-])[nH]c2ncccc12 + chlorine, ClCl ⇌ CN(C[N+](=O)[O-])c1[nH]c2ncccc2c1C(=O)OCCl + hydrogen chloride, Cl: -119.4 | -115.3
- COC(=O)c1c(N(C)C[N+](=O)[O-])[nH]c2ncccc12 + 3 hydrogen, [H][H] ⇌ COC(=O)c1c(N(C)CN)[nH]c2ncccc12 + 2 water, O: -429.5 | -416.6
- COC(=O)c1c(N(C)C[N+](=O)[O-])[nH]c2ncccc12 + chlorine, ClCl ⇌ COC(=O)c1c(N(C)C[N+](=O)[O-])[nH]c2nccc(Cl)c12 + hydrogen chloride, Cl: -98.0 | -98.2
- COC(=O)c1c(N(C)C[N+](=O)[O-])[nH]c2ncccc12 + chlorine, ClCl ⇌ COC(=O)c1c(N(CCl)C[N+](=O)[O-])[nH]c2ncccc12 + hydrogen chloride, Cl: -123.1 | -119.1
- COC(=O)c1c(N(C)C[N+](=O)[O-])[nH]c2ncccc12 + nitric acid, O[N+](=O)[O-] ⇌ COC(=O)c1c(N(C)C[N+](=O)[O-])[nH]c2ncc([N+](=O)[O-])cc12 + water, O: -123.8 | -117.2
- COC(=O)c1c(N(C)C[N+](=O)[O-])[nH]c2ncccc12 + chlorine, ClCl ⇌ COC(=O)c1c(N(C)C[N+](=O)[O-])[nH]c2nc(Cl)ccc12 + hydrogen chloride, Cl: -127.2 | -124.7
- COC(=O)c1c(N(C)C[N+](=O)[O-])[nH]c2ncccc12 + nitric acid, O[N+](=O)[O-] ⇌ COC(=O)c1c(N(C)C[N+](=O)[O-])[nH]c2nc([N+](=O)[O-])ccc12 + water, O: -117.0 | -113.9
- C#CCC=NN + hydrogen, [H][H] ⇌ C#CCCNN: -69.1 | -32.1
- C#CCC=NN + methane, C ⇌ ethylacetylene, C#CCC + C=NN: 23.4 | 17.0
- C#CCC=NN + chlorine, ClCl ⇌ C#CC(Cl)C=NN + hydrogen chloride, Cl: -107.8 | -105.7
- C#CCC=NN + methane, C ⇌ acetylene, C#C + CCC=NN: 25.2 | 26.1
- C#CCC=NN + hydrogen, [H][H] ⇌ C=CCC=NN: -170.8 | -130.4
- C[Si](C)(C)C(=O)Cc1ccncc1 + chlorine, ClCl ⇌ C[Si](C)(C)C(=O)C(Cl)c1ccncc1 + hydrogen chloride, Cl: -116.0 | -111.7
- C[Si](C)(C)C(=O)Cc1ccncc1 + water, O ⇌ C[Si](C)(C)C(O)(O)Cc1ccncc1: -27.4 | 21.6
- C[Si](C)(C)C(=O)Cc1ccncc1 + hydrogen, [H][H] ⇌ C[Si](C)(C)C(O)Cc1ccncc1: -74.3 | -38.4
- C[Si](C)(C)C(=O)Cc1ccncc1 + chlorine, ClCl ⇌ C[Si](C)(C)C(=O)Cc1ccnc(Cl)c1 + hydrogen chloride, Cl: -129.3 | -125.9
- C[Si](C)(C)C(=O)Cc1ccncc1 + methanol, CO ⇌ COC(O)(Cc1ccncc1)[Si](C)(C)C: -38.1 | 19.8
- C[Si](C)(C)C(=O)Cc1ccncc1 + hydrogen cyanide, C#N ⇌ C[Si](C)(C)C(O)(C#N)Cc1ccncc1: -71.8 | -23.7
- C[Si](C)(C)C(=O)Cc1ccncc1 + nitric acid, O[N+](=O)[O-] ⇌ C[Si](C)(C)C(=O)Cc1ccncc1[N+](=O)[O-] + water, O: -115.3 | -106.8
- C[Si](C)(C)C(=O)Cc1ccncc1 + chlorine, ClCl ⇌ C[Si](C)(C)C(=O)Cc1ccncc1Cl + hydrogen chloride, Cl: -120.1 | -116.5
- CC(C)c1cc(C#N)cc(Cc2ccccc2)c1 + methane, C ⇌ hydrogen cyanide, C#N + Cc1cc(Cc2ccccc2)cc(C(C)C)c1: 40.9 | 36.3
- CC(C)c1cc(C#N)cc(Cc2ccccc2)c1 + nitric acid, O[N+](=O)[O-] ⇌ CC(C)c1cc(Cc2ccccc2)cc(C#N)c1[N+](=O)[O-] + water, O: -95.0 | -88.8
- CC(C)c1cc(C#N)cc(Cc2ccccc2)c1 + water, O ⇌ CC(C)c1cc(Cc2ccccc2)cc(C(N)=O)c1: -72.4 | -24.3
- CC(C)c1cc(C#N)cc(Cc2ccccc2)c1 + chlorine, ClCl ⇌ CC(C)c1cc(C#N)cc(Cc2ccccc2Cl)c1 + hydrogen chloride, Cl: -125.7 | -121.0
- CC(C)c1cc(C#N)cc(Cc2ccccc2)c1 + chlorine, ClCl ⇌ CC(C)c1cc(Cc2ccccc2)cc(C#N)c1Cl + hydrogen chloride, Cl: -111.7 | -108.5
- CC(C)c1cc(C#N)cc(Cc2ccccc2)c1 + chlorine, ClCl ⇌ CC(CCl)c1cc(C#N)cc(Cc2ccccc2)c1 + hydrogen chloride, Cl: -118.8 | -115.0
- CC(C)c1cc(C#N)cc(Cc2ccccc2)c1 + chlorine, ClCl ⇌ CC(C)(Cl)c1cc(C#N)cc(Cc2ccccc2)c1 + hydrogen chloride, Cl: -128.6 | -122.6
- CC(C)c1cc(C#N)cc(Cc2ccccc2)c1 + methane, C ⇌ Cc1cc(C#N)cc(C(C)C)c1 + toluene, Cc1ccccc1: 11.9 | -5.2
- COCCCCOC(F)(F)F + methane, C ⇌ CCCOC(F)(F)F + CCOC: 12.3 | 0.5
- COCCCCOC(F)(F)F + chlorine, ClCl ⇌ COCC(Cl)CCOC(F)(F)F + hydrogen chloride, Cl: -127.4 | -125.6
- COCCCCOC(F)(F)F + chlorine, ClCl ⇌ COC(Cl)CCCOC(F)(F)F + hydrogen chloride, Cl: -144.2 | -141.6
- COCCCCOC(F)(F)F + methane, C ⇌ CCCCOC + COC(F)(F)F: 26.5 | 12.8
- CC(=O)C1CCCC1Cc1ccccc1 + hydrogen cyanide, C#N ⇌ CC(O)(C#N)C1CCCC1Cc1ccccc1: -42.8 | 6.9
- CC(=O)C1CCCC1Cc1ccccc1 + methane, C ⇌ CC(=O)C1CCCC1C + toluene, Cc1ccccc1: 17.4 | 0.2
- CC(=O)C1CCCC1Cc1ccccc1 + nitric acid, O[N+](=O)[O-] ⇌ CC(=O)C1CCCC1Cc1ccccc1[N+](=O)[O-] + water, O: -119.2 | -112.6
- CC(=O)C1CCCC1Cc1ccccc1 + nitric acid, O[N+](=O)[O-] ⇌ CC(=O)C1CCCC1Cc1cccc([N+](=O)[O-])c1 + water, O: -132.3 | -126.1
- CC(=O)C1CCCC1Cc1ccccc1 + chlorine, ClCl ⇌ CC(=O)C1CCCC1Cc1cccc(Cl)c1 + hydrogen chloride, Cl: -127.4 | -125.0
- CC(=O)C1CCCC1Cc1ccccc1 + methylamine, CN ⇌ CN=C(C)C1CCCC1Cc1ccccc1 + water, O: -3.6 | 0.9
- CC(=O)C1CCCC1Cc1ccccc1 + chlorine, ClCl ⇌ CC(=O)C1(Cl)CCCC1Cc1ccccc1 + hydrogen chloride, Cl: -132.9 | -127.8
- CC(=O)C1CCCC1Cc1ccccc1 + methanol, CO ⇌ COC(C)(O)C1CCCC1Cc1ccccc1: -31.6 | 24.8